# Conformers, calculated (isolated molecules, atoms numbered as in the SMILES, hydrogens last, ±0.1 kcal/mol)

## COC(=O)/C=C\C(=O)C[C@@H]1CO1

conformer  shape                                                                                        energy above the lowest (kcal/mol)
1          C1-O2-C3-O4 0°; O2-C3-C5-C6 180°; C5-C6-C7-O8 105°; C6-C7-C9-C10 169°; C7-C9-C10-C11 -91°    0.00
2          C1-O2-C3-O4 -1°; O2-C3-C5-C6 -177°; C5-C6-C7-O8 106°; C6-C7-C9-C10 -91°; C7-C9-C10-C11 139°  0.54
3          C1-O2-C3-O4 1°; O2-C3-C5-C6 172°; C5-C6-C7-O8 -100°; C6-C7-C9-C10 -3°; C7-C9-C10-C11 137°    0.61
4          C1-O2-C3-O4 4°; O2-C3-C5-C6 158°; C5-C6-C7-O8 136°; C6-C7-C9-C10 -39°; C7-C9-C10-C11 153°    0.98

## COC(=O)/C=C/C(=O)CCC(=O)O

conformer  shape                                                                                          energy above the lowest (kcal/mol)
1          C1-O2-C3-O4 0°; O2-C3-C5-C6 178°; C5-C6-C7-O8 178°; C6-C7-C9-C10 173°; C7-C9-C10-C11 -69°      0.00
2          C1-O2-C3-O4 0°; O2-C3-C5-C6 -179°; C5-C6-C7-O8 -180°; C6-C7-C9-C10 -179°; C7-C9-C10-C11 -179°  0.56
3          C1-O2-C3-O4 0°; O2-C3-C5-C6 -1°; C5-C6-C7-O8 -1°; C6-C7-C9-C10 173°; C7-C9-C10-C11 -68°        0.61
4          C1-O2-C3-O4 0°; O2-C3-C5-C6 -1°; C5-C6-C7-O8 -179°; C6-C7-C9-C10 179°; C7-C9-C10-C11 -180°     0.99

## COC(=O)/C=C\C(=O)CCC(=O)O

conformer  shape                                                                                          energy above the lowest (kcal/mol)
1          C1-O2-C3-O4 0°; O2-C3-C5-C6 176°; C5-C6-C7-O8 -99°; C6-C7-C9-C10 164°; C7-C9-C10-C11 -68°      0.00
2          C1-O2-C3-O4 0°; O2-C3-C5-C6 -179°; C5-C6-C7-O8 -108°; C6-C7-C9-C10 -156°; C7-C9-C10-C11 -171°  0.54
3          C1-O2-C3-O4 2°; O2-C3-C5-C6 6°; C5-C6-C7-O8 92°; C6-C7-C9-C10 -164°; C7-C9-C10-C11 67°         1.52
4          C1-O2-C3-O4 1°; O2-C3-C5-C6 -179°; C5-C6-C7-O8 -107°; C6-C7-C9-C10 -161°; C7-C9-C10-C11 -174°  1.88

## COC(=O)/C=C\C(=O)CCC(C)=O

conformer  shape                                                                                       energy above the lowest (kcal/mol)
1          C1-O2-C3-O4 -1°; O2-C3-C5-C6 -177°; C5-C6-C7-O8 99°; C6-C7-C9-C10 -180°; C7-C9-C10-C11 67°  0.00
2          C1-O2-C3-O4 -2°; O2-C3-C5-C6 -8°; C5-C6-C7-O8 -92°; C6-C7-C9-C10 168°; C7-C9-C10-C11 -67°   1.60
3          C1-O2-C3-O4 -4°; O2-C3-C5-C6 -16°; C5-C6-C7-O8 -84°; C6-C7-C9-C10 142°; C7-C9-C10-C11 -64°  1.74
4          C1-O2-C3-O4 1°; O2-C3-C5-C6 162°; C5-C6-C7-O8 -70°; C6-C7-C9-C10 -97°; C7-C9-C10-C11 78°    1.85

## COC(=O)/C=C\C(=O)CCCl

conformer  shape                                                                                           energy above the lowest (kcal/mol)
1          C1-O2-C3-O4 0°; O2-C3-C5-C6 -178°; C5-C6-C7-O8 -108°; C6-C7-C9-C10 -157°; C7-C9-C10-Cl11 -177°  0.00
2          C1-O2-C3-O4 0°; O2-C3-C5-C6 -178°; C5-C6-C7-O8 -115°; C6-C7-C9-C10 110°; C7-C9-C10-Cl11 -64°    0.58
3          C1-O2-C3-O4 1°; O2-C3-C5-C6 179°; C5-C6-C7-O8 -112°; C6-C7-C9-C10 113°; C7-C9-C10-Cl11 -64°     0.60
4          C1-O2-C3-O4 0°; O2-C3-C5-C6 -5°; C5-C6-C7-O8 106°; C6-C7-C9-C10 170°; C7-C9-C10-Cl11 -179°      1.77

## COC(=O)/C=C/C(=O)COC(F)(F)F

conformer  shape                                                                                     energy above the lowest (kcal/mol)
1          C1-O2-C3-O4 0°; O2-C3-C5-C6 -177°; C5-C6-C7-O8 7°; C6-C7-C9-O10 25°; C7-C9-O10-C11 86°    0.00
2          C1-O2-C3-O4 0°; O2-C3-C5-C6 -179°; C5-C6-C7-O8 4°; C6-C7-C9-O10 16°; C7-C9-O10-C11 -176°  0.04
3          C1-O2-C3-O4 0°; O2-C3-C5-C6 1°; C5-C6-C7-O8 4°; C6-C7-C9-O10 13°; C7-C9-O10-C11 -176°     0.54
4          C1-O2-C3-O4 0°; O2-C3-C5-C6 3°; C5-C6-C7-O8 7°; C6-C7-C9-O10 23°; C7-C9-O10-C11 88°       0.56
5          C1-O2-C3-O4 0°; O2-C3-C5-C6 180°; C5-C6-C7-O8 0°; C6-C7-C9-O10 180°; C7-C9-O10-C11 179°   0.79